## Geometry (computed, isolated molecules, Å, at the energy minimum)

20
C9H9ClO
O 1.8717 -0.0211 0.6593
C -2.1185 0.9641 -0.9408
C 1.0991 -0.6934 2.6438
H -0.7298 2.4085 -1.5373
C 0.7288 -0.7295 0.4435
H -0.7129 -1.3282 -0.9463
H 2.9597 0.5034 2.3368
C 0.2051 0.4774 -1.6876
C 2.0811 -0.0158 2.0027
Cl 1.3407 -1.9727 -1.8760
C -0.7447 1.4613 -0.9981
C 0.2647 -0.8535 -0.9536
H 1.2059 0.9056 -1.7230
H -0.6890 -1.7351 1.7425
H 1.0168 -0.8445 3.7050
H -4.2337 0.1505 -0.8852
H -0.3950 1.6645 0.0155
H -0.1221 0.2962 -2.7101
C -3.2398 0.5224 -0.9127
C 0.2118 -1.1601 1.6217

Structure: C#CCC[C@@H](Cl)c1ccco1